Computed positions (Å), relaxed positions (Å), forces (kJ/mol/Å, ±0.9) and work on the way back, half of force times distance (kJ/mol), a distorted molecule. Atoms in the order of the SMILES, hydrogens last

## C=CCC(=C)CO/C=C/S(C)(=O)=O

{"atoms": ["C", "C", "C", "C", "C", "C", "O", "C", "C", "S", "C", "O", "O", "H", "H", "H", "H", "H", "H", "H", "H", "H", "H", "H", "H", "H", "H"],
 "positions": [[1.245, -1.665, 2.802], [1.121, -0.369, 3.122], [1.895, 0.661, 2.16], [1.009, 1.663, 1.631], [0.989, 2.979, 1.745], [0.145, 1.085, 0.533], [0.996, 0.244, -0.37], [0.273, -0.354, -1.267], [-1.128, -0.512, -1.385], [-1.584, -1.547, -2.791], [-2.365, -0.511, -3.95], [-2.814, -2.585, -2.136], [-0.653, -2.522, -3.346], [0.759, -2.412, 3.446], [1.861, -2.021, 2.054], [0.644, 0.034, 3.963], [2.629, 1.344, 2.908], [2.563, 0.179, 1.556], [0.348, 3.52, 1.331], [1.575, 3.386, 2.511], [-0.501, 0.157, 1.13], [-0.481, 1.599, 0.008], [0.888, -0.972, -2.197], [-1.807, 0.014, -0.852], [-2.756, -1.239, -4.611], [-3.179, 0.01, -3.563], [-1.474, 0.019, -4.437]],
 "relaxed_positions": [[1.265, -1.657, 2.828], [1.239, -0.349, 3.079], [1.967, 0.68, 2.263], [1.013, 1.591, 1.536], [0.929, 2.9, 1.774], [0.101, 0.94, 0.544], [0.91, 0.239, -0.409], [0.257, -0.47, -1.33], [-1.072, -0.586, -1.475], [-1.673, -1.651, -2.712], [-2.363, -0.56, -3.92], [-2.756, -2.405, -2.154], [-0.56, -2.32, -3.321], [0.714, -2.359, 3.437], [1.844, -2.057, 2.006], [0.643, 0.025, 3.905], [2.606, 1.287, 2.906], [2.605, 0.173, 1.537], [0.235, 3.528, 1.233], [1.552, 3.373, 2.52], [-0.549, 0.213, 1.038], [-0.511, 1.68, 0.026], [0.927, -0.995, -1.996], [-1.815, -0.123, -0.846], [-2.8, -1.198, -4.685], [-3.135, 0.045, -3.45], [-1.573, 0.056, -4.335]],
 "forces": [[-171.9, 43.9, 281.5], [253.2, 19.1, -328.0], [55.9, 194.2, 715.1], [-123.9, -8.8, -408.7], [452.2, -429.5, 406.5], [227.0, -736.3, 515.2], [-45.7, 160.7, 67.9], [-143.8, -310.2, -396.7], [556.5, -118.5, -246.3], [-559.2, -651.3, 491.1], [315.3, -29.9, -140.7], [374.2, 475.6, -214.3], [77.0, 254.4, -17.4], [24.9, 23.7, -38.3], [89.7, -42.8, -157.3], [-82.7, 28.7, 85.0], [-151.5, -182.9, -153.4], [110.9, -119.4, -194.3], [-503.6, 432.8, -364.7], [84.6, 83.1, 83.2], [119.9, 249.0, -156.3], [-322.9, 346.5, -297.1], [-129.2, 176.1, 299.2], [-233.3, 95.5, 130.0], [-32.9, -65.1, -99.7], [-73.3, 121.8, 90.6], [-167.6, -10.5, 48.1]],
 "work": [[2.1], [22.2], [40.7], [19.5], [9.3], [51.2], [0.2], [31.6], [31.0], [78.2], [-1.1], [55.6], [29.1], [0.2], [3.8], [-2.6], [7.1], [4.5], [48.1], [-1.1], [11.3], [16.2], [25.5], [-5.2], [3.1], [5.6], [10.6]]}

Sum of the work: 496.7 kJ/mol. Energy above the relaxed shape: 556.9 kJ/mol